# Calculated isomers (gas phase, 298.15 K)

## C8H16BrOP (±0.9 kJ/mol)

isomer	enthalpy above the lowest of these (kJ/mol)
CP(C)[C@H](Br)[C@@H]1CCCOC1	0
CP(C)[C@H](Br)[C@H]1CCCOC1	0

## C11H10BrF3 (±3 kJ/mol)

isomer	enthalpy above the lowest of these (kJ/mol)
Cc1cc2c(c(C(F)(F)F)c1)[C@H](Br)CC2	0
FC(F)(F)c1ccc([C@H]2CC[C@@H]2Br)cc1	93

## C13H20BN5O5 (±1.4 kJ/mol)

isomer	enthalpy above the lowest of these (kJ/mol)
CNC(=O)c1cc(B(O)O)nnc1NC(=O)[C@H]1CCC[C@]1(O)NC	0
CNC(=O)c1cc(B(O)O)nnc1NC(=O)[C@H]1CCC[C@@]1(O)NC	11

## C7H11NO3 (±2 kJ/mol)

isomer	enthalpy above the lowest of these (kJ/mol)
C=C[C@H](CC(=O)O)OC(C)=N	40
COCC(=O)/C=C\NC(C)=O	58
C=CCC(=O)NCOC(C)=O	0
C=CCC/C(CC(=O)O)=N/O	162
O=C(O)[C@H]1CC[C@@H](/C=N/O)C1	109

## C14H17NO2 (±3 kJ/mol)

isomer	enthalpy above the lowest of these (kJ/mol)
C#CCC/C(=N\Cc1ccc(OC)cc1)OC	177
C#CCCC(=O)O[C@H](C)Cc1ccc(N)cc1	17
C=C[C@H](Cc1ccccc1)O/C=C\NC(C)=O	0
CC(C)(C)CC=C=Cc1ccc([N+](=O)[O-])cc1	279

## C9H14O (±0.8 kJ/mol)

isomer	enthalpy above the lowest of these (kJ/mol)
C=C[C@H]1CO[C@H](C2CC2)C1	1
C=C[C@H]1CO[C@@H](C2CC2)C1	0

## C5H9NO2 (±1.5 kJ/mol)

isomer	enthalpy above the lowest of these (kJ/mol)
C/N=C(/CO)[C@H]1CO1	184
CON1CCCC1=O	141
C=C[C@H](C)C[N+](=O)[O-]	290
CN(C)C(=O)[C@H]1CO1	117
O=N[C@H](CO)C1CC1	310
CC(=O)[C@H]1O[C@@H]1CN	113
C/N=C(\C)C(=O)OC	39
O=C[C@H]1CNCCO1	86
NC(=O)C1(O)CCC1	3
C=C(C)CC[N+](=O)[O-]	281
C=C[C@](N)(O)CC=O	63
C=C[C@H](N)OC(C)=O	0

## C12H12F4N2O4S2 (±1.4 kJ/mol)

isomer	enthalpy above the lowest of these (kJ/mol)
CO[C@]1(C(F)(F)F)CS[C@@H]([N+](=O)[O-])[C@@H](C(=O)Nc2ccc(F)s2)C1	0
CO[C@]1(C(F)(F)F)CS[C@H]([N+](=O)[O-])[C@@H](C(=O)Nc2ccc(F)s2)C1	0
CO[C@]1(C(F)(F)F)CS[C@H]([N+](=O)[O-])[C@H](C(=O)Nc2ccc(F)s2)C1	2